# Conformers, calculated (isolated molecules, atoms numbered as in the SMILES, hydrogens last, from a machine-learned potential, ±0.4 kJ/mol)

## C#CC[SiH2]C(C)C

| conformer | shape | ΔE (kJ/mol) |
| --- | --- | --- |
| 1 | C2-C3-Si4-C5 54°; C3-Si4-C5-C6 179° | 0.0 |
| 2 | C2-C3-Si4-C5 62°; C3-Si4-C5-C6 -79° | 2.6 |
| 3 | C2-C3-Si4-C5 70°; C3-Si4-C5-C6 -64° | 3.3 |
| 4 | C2-C3-Si4-C5 178°; C3-Si4-C5-C6 -177° | 3.4 |
| 5 | C2-C3-Si4-C5 -180°; C3-Si4-C5-C6 63° | 3.6 |

## NC(=O)[C@@H]1CC[C@H](C=O)CC1

| conformer | shape | ΔE (kJ/mol) |
| --- | --- | --- |
| 1 | H12-N1-C2-O3 -173°; N1-C2-C4-C5 -97°; C6-C7-C8-O9 11°; C2 on C4 equatorial; C8 on C7 axial | 0.0 |
| 2 | H12-N1-C2-O3 -3°; N1-C2-C4-C5 -111°; C6-C7-C8-O9 10°; C2 on C4 equatorial; C8 on C7 axial | 0.2 |
| 3 | H12-N1-C2-O3 -7°; N1-C2-C4-C5 178°; C6-C7-C8-O9 -125°; C2 on C4 axial; C8 on C7 equatorial | 0.8 |
| 4 | H12-N1-C2-O3 10°; N1-C2-C4-C5 -55°; C6-C7-C8-O9 -125°; C2 on C4 axial; C8 on C7 equatorial | 4.1 |

## NC(=O)[C@@H]1CC[C@@H](C=O)CC1

| conformer | shape | ΔE (kJ/mol) |
| --- | --- | --- |
| 1 | H12-N1-C2-O3 175°; N1-C2-C4-C5 -129°; C6-C7-C8-O9 123°; C2 on C4 equatorial; C8 on C7 equatorial | 0.0 |
| 2 | H12-N1-C2-O3 -178°; N1-C2-C4-C5 -119°; C6-C7-C8-O9 -117°; C2 on C4 equatorial; C8 on C7 equatorial | 3.1 |
| 3 | H12-N1-C2-O3 -9°; N1-C2-C4-C5 176°; C6-C7-C8-O9 132°; C2 on C4 axial; C8 on C7 axial | 3.9 |
| 4 | H12-N1-C2-O3 7°; N1-C2-C4-C5 60°; C6-C7-C8-O9 1°; C2 on C4 equatorial; C8 on C7 equatorial | 7.5 |
| 5 | H12-N1-C2-O3 -3°; N1-C2-C4-C5 63°; C6-C7-C8-O9 -119°; C2 on C4 equatorial; C8 on C7 equatorial | 9.2 |

## CC(=O)Cc1ccnc(C=O)n1

| conformer | shape | ΔE (kJ/mol) |
| --- | --- | --- |
| 1 | C1-C2-C4-C5 -85°; C2-C4-C5-C6 -92°; N8-C9-C10-O11 179° | 0.0 |
| 2 | C1-C2-C4-C5 85°; C2-C4-C5-C6 78°; N8-C9-C10-O11 0° | 3.5 |
| 3 | C1-C2-C4-C5 133°; C2-C4-C5-C6 66°; N8-C9-C10-O11 1° | 5.3 |

## NC(=O)CO[SiH2]Cc1ccccc1

| conformer | shape | ΔE (kJ/mol) |
| --- | --- | --- |
| 1 | H14-N1-C2-O3 -176°; N1-C2-C4-O5 -1°; C2-C4-O5-Si6 112°; C4-O5-Si6-C7 -158°; O5-Si6-C7-C8 52° | 0.0 |
| 2 | H14-N1-C2-O3 -169°; N1-C2-C4-O5 -10°; C2-C4-O5-Si6 -126°; C4-O5-Si6-C7 50°; O5-Si6-C7-C8 42° | 3.1 |
| 3 | H14-N1-C2-O3 -179°; N1-C2-C4-O5 -1°; C2-C4-O5-Si6 157°; C4-O5-Si6-C7 81°; O5-Si6-C7-C8 -49° | 3.9 |
| 4 | H14-N1-C2-O3 -1°; N1-C2-C4-O5 -1°; C2-C4-O5-Si6 179°; C4-O5-Si6-C7 177°; O5-Si6-C7-C8 180° | 7.1 |

## CCOC(=O)Cc1ccc([N+](=O)[O-])cc1

| conformer | shape | ΔE (kJ/mol) |
| --- | --- | --- |
| 1 | C1-C2-O3-C4 -81°; C2-O3-C4-O5 -4°; O3-C4-C6-C7 -86°; C4-C6-C7-C8 -81°; C9-C10-N11-O12 179° | 0.0 |
| 2 | C1-C2-O3-C4 178°; C2-O3-C4-O5 2°; O3-C4-C6-C7 84°; C4-C6-C7-C8 77°; C9-C10-N11-O12 178° | 0.4 |
| 3 | C1-C2-O3-C4 -179°; C2-O3-C4-O5 -1°; O3-C4-C6-C7 -87°; C4-C6-C7-C8 -80°; C9-C10-N11-O12 0° | 0.5 |
| 4 | C1-C2-O3-C4 83°; C2-O3-C4-O5 -1°; O3-C4-C6-C7 -92°; C4-C6-C7-C8 -69°; C9-C10-N11-O12 -179° | 1.0 |
| 5 | C1-C2-O3-C4 178°; C2-O3-C4-O5 1°; O3-C4-C6-C7 -165°; C4-C6-C7-C8 -67°; C9-C10-N11-O12 180° | 1.8 |